Effects of one substituent (computed, isolated molecules, 298.15 K, ±3 kJ/mol)

**Deprotonation enthalpy**

substituent,molecule,product,deprotonation enthalpy (kJ/mol)
cyano,N#Cc1cccc(C(=O)CC(=O)O)c1,N#Cc1cccc(C(=O)[CH-]C(=O)O)c1,1333
nitro,O=C(O)CC(=O)c1cccc([N+](=O)[O-])c1,O=C(O)[CH-]C(=O)c1cccc([N+](=O)[O-])c1,1334
methylsulfonyl,CS(=O)(=O)c1cccc(C(=O)CC(=O)O)c1,CS(=O)(=O)c1cccc(C(=O)[CH-]C(=O)O)c1,1339
formyl,O=Cc1cccc(C(=O)CC(=O)O)c1,O=Cc1cccc(C(=O)[CH-]C(=O)O)c1,1342
trifluoromethyl,O=C(O)CC(=O)c1cccc(C(F)(F)F)c1,O=C(O)[CH-]C(=O)c1cccc(C(F)(F)F)c1,1342
carbamoyl,NC(=O)c1cccc(C(=O)CC(=O)O)c1,NC(=O)c1cccc(C(=O)[CH-]C(=O)O)c1,1345
acetyl,CC(=O)c1cccc(C(=O)CC(=O)O)c1,CC(=O)c1cccc(C(=O)[CH-]C(=O)O)c1,1345
bromo,O=C(O)CC(=O)c1cccc(Br)c1,O=C(O)[CH-]C(=O)c1cccc(Br)c1,1349
carboxy,O=C(O)CC(=O)c1cccc(C(=O)O)c1,O=C(O)[CH-]C(=O)c1cccc(C(=O)O)c1,1350
chloro,O=C(O)CC(=O)c1cccc(Cl)c1,O=C(O)[CH-]C(=O)c1cccc(Cl)c1,1350
fluoro,O=C(O)CC(=O)c1cccc(F)c1,O=C(O)[CH-]C(=O)c1cccc(F)c1,1353
methoxycarbonyl,COC(=O)c1cccc(C(=O)CC(=O)O)c1,COC(=O)c1cccc(C(=O)[CH-]C(=O)O)c1,1354
mercapto,O=C(O)CC(=O)c1cccc(S)c1,O=C(O)[CH-]C(=O)c1cccc(S)c1,1356
acetamido,CC(=O)Nc1cccc(C(=O)CC(=O)O)c1,CC(=O)Nc1cccc(C(=O)[CH-]C(=O)O)c1,1357
ethynyl,C#Cc1cccc(C(=O)CC(=O)O)c1,C#Cc1cccc(C(=O)[CH-]C(=O)O)c1,1357
acetoxy,CC(=O)Oc1cccc(C(=O)CC(=O)O)c1,CC(=O)Oc1cccc(C(=O)[CH-]C(=O)O)c1,1359
hydroxymethyl,O=C(O)CC(=O)c1cccc(CO)c1,O=C(O)[CH-]C(=O)c1cccc(CO)c1,1360
methylthio,CSc1cccc(C(=O)CC(=O)O)c1,CSc1cccc(C(=O)[CH-]C(=O)O)c1,1361
hydroxy,O=C(O)CC(=O)c1cccc(O)c1,O=C(O)[CH-]C(=O)c1cccc(O)c1,1362
phenyl,O=C(O)CC(=O)c1cccc(-c2ccccc2)c1,O=C(O)[CH-]C(=O)c1cccc(-c2ccccc2)c1,1363
vinyl,C=Cc1cccc(C(=O)CC(=O)O)c1,C=Cc1cccc(C(=O)[CH-]C(=O)O)c1,1364
aminomethyl,NCc1cccc(C(=O)CC(=O)O)c1,NCc1cccc(C(=O)[CH-]C(=O)O)c1,1366
methoxy,COc1cccc(C(=O)CC(=O)O)c1,COc1cccc(C(=O)[CH-]C(=O)O)c1,1367
H,O=C(O)CC(=O)c1ccccc1,O=C(O)[CH-]C(=O)c1ccccc1,1368
tert-butyl,CC(C)(C)c1cccc(C(=O)CC(=O)O)c1,CC(C)(C)c1cccc(C(=O)[CH-]C(=O)O)c1,1370
isopropyl,CC(C)c1cccc(C(=O)CC(=O)O)c1,CC(C)c1cccc(C(=O)[CH-]C(=O)O)c1,1370
ethyl,CCc1cccc(C(=O)CC(=O)O)c1,CCc1cccc(C(=O)[CH-]C(=O)O)c1,1371
cyclopropyl,O=C(O)CC(=O)c1cccc(C2CC2)c1,O=C(O)[CH-]C(=O)c1cccc(C2CC2)c1,1371
methyl,Cc1cccc(C(=O)CC(=O)O)c1,Cc1cccc(C(=O)[CH-]C(=O)O)c1,1371
amino,Nc1cccc(C(=O)CC(=O)O)c1,Nc1cccc(C(=O)[CH-]C(=O)O)c1,1374
dimethylamino,CN(C)c1cccc(C(=O)CC(=O)O)c1,CN(C)c1cccc(C(=O)[CH-]C(=O)O)c1,1378

**Hydrogenation of the C=N bond with [H][H]**

substituent,molecule,product,reaction enthalpy (kJ/mol)
nitro,COC(=N)C[N+](=O)[O-],COC(N)C[N+](=O)[O-],-70
trifluoromethyl,COC(=N)CC(F)(F)F,COC(N)CC(F)(F)F,-61
carbamoyl,COC(=N)CC(N)=O,COC(N)CC(N)=O,-61
chloromethyl,COC(=N)CCCl,COC(N)CCCl,-60
carboxy,COC(=N)CC(=O)O,COC(N)CC(=O)O,-60
fluoromethyl,COC(=N)CCF,COC(N)CCF,-60
acetyl,COC(=N)CC(C)=O,COC(N)CC(C)=O,-60
methoxycarbonyl,COC(=N)CC(=O)OC,COC(=O)CC(N)OC,-59
2-hydroxyethyl,COC(=N)CCCO,COC(N)CCCO,-59
acetoxy,COC(=N)COC(C)=O,COC(N)COC(C)=O,-59
formyl,COC(=N)CC=O,COC(N)CC=O,-59
hydroxymethyl,COC(=N)CCO,COC(N)CCO,-59
4-nitrophenyl,COC(=N)Cc1ccc([N+](=O)[O-])cc1,COC(N)Cc1ccc([N+](=O)[O-])cc1,-59
acetamido,COC(=N)CNC(C)=O,COC(N)CNC(C)=O,-59
hydroxy,COC(=N)CO,COC(N)CO,-58
4-cyanophenyl,COC(=N)Cc1ccc(C#N)cc1,COC(N)Cc1ccc(C#N)cc1,-58
trifluoromethoxy,COC(=N)COC(F)(F)F,COC(N)COC(F)(F)F,-58
dihydroxyboryl,COC(=N)CB(O)O,COC(N)CB(O)O,-58
oxiranyl,COC(=N)CC1CO1,COC(N)CC1CO1,-57
methyl,CCC(=N)OC,CCC(N)OC,-55
4-fluorophenyl,COC(=N)Cc1ccc(F)cc1,COC(N)Cc1ccc(F)cc1,-55
phenoxy,COC(=N)COc1ccccc1,COC(N)COc1ccccc1,-55
methylthio,COC(=N)CSC,COC(N)CSC,-54
methylsulfinyl,COC(=N)CS(C)=O,COC(N)CS(C)=O,-54
vinyl,C=CCC(=N)OC,C=CCC(N)OC,-54
ethyl,CCCC(=N)OC,CCCC(N)OC,-53
amino,COC(=N)CN,COC(N)CN,-53
2-furyl,COC(=N)Cc1ccco1,COC(N)Cc1ccco1,-53
benzyl,COC(=N)CCc1ccccc1,COC(N)CCc1ccccc1,-52
fluoro,COC(=N)CF,COC(N)CF,-52
isopropyl,COC(=N)CC(C)C,COC(N)CC(C)C,-52
methoxy,COCC(=N)OC,COCC(N)OC,-52
aminomethyl,COC(=N)CCN,COC(N)CCN,-51
allyl,C=CCCC(=N)OC,C=CCCC(N)OC,-51
silyl,COC(=N)C[SiH3],COC(N)C[SiH3],-51
4-methylphenyl,COC(=N)Cc1ccc(C)cc1,COC(N)Cc1ccc(C)cc1,-51
H,COC(C)=N,COC(C)N,-50
isopropenyl,C=C(C)CC(=N)OC,C=C(C)CC(N)OC,-50
tert-butyl,COC(=N)CC(C)(C)C,COC(N)CC(C)(C)C,-47
dimethylamino,COC(=N)CN(C)C,COC(N)CN(C)C,-47